Calculated positions (pm), displacements from the relaxed shape (pm), forces (nN, ±0.014) and work on the way back, half of force times distance (zJ), a distorted molecule. Atoms in the order of the SMILES, hydrogens last

CC(=O)C/C=C\C=C/[S@@](C)=O

atom,x (pm),y (pm),z (pm),dx (pm),dy (pm),dz (pm),Fx (nN),Fy (nN),Fz (nN),work (zJ)
C1,-222.0,111.2,250.0,-8.7,-7.6,-6.6,8.695,9.448,1.238,78
C2,-212.5,108.3,104.9,-5.3,-8.9,-1.3,-2.529,-1.537,-7.770,-19
O3,-280.5,20.5,34.5,-10.1,-17.7,-5.2,5.438,6.439,4.848,97
C4,-113.1,230.2,30.3,1.9,11.2,-10.5,0.942,-10.178,2.055,67
C5,43.8,163.0,50.5,15.2,-13.1,-5.2,-10.370,18.962,12.146,235
C6,85.4,70.5,-17.6,-1.9,-8.1,-1.9,8.370,-3.288,-0.294,-6
C7,11.4,10.7,-108.5,-9.2,9.0,10.9,-0.047,-12.430,-12.811,126
C8,84.4,-98.4,-189.1,9.4,2.8,-3.0,-5.816,4.394,3.483,26
S9,247.7,-156.5,-150.8,6.6,1.9,11.0,0.845,-0.143,-6.530,33
C10,198.3,-317.7,-94.9,4.0,1.7,2.1,-4.516,0.936,-7.168,16
O11,303.8,-181.8,-295.0,6.3,0.8,1.7,-0.839,0.941,4.345,-1
H12,-111.1,119.5,299.5,1.7,-3.3,0.9,-3.722,-1.348,-2.074,2
H13,-273.0,34.9,280.1,-7.0,3.7,-13.0,-4.718,-7.073,3.667,20
H14,-256.3,210.7,293.4,9.4,1.7,4.4,-0.411,-1.867,-1.531,7
H15,-134.5,319.6,80.5,-5.6,3.4,-7.7,0.308,2.062,0.805,0
H16,-143.7,220.1,-71.6,-0.1,-7.0,-7.7,-0.100,0.982,-0.906,0
H17,86.8,235.7,138.6,-0.8,9.2,7.4,-0.126,-3.993,-3.923,33
H18,190.1,59.6,-3.2,-1.2,3.7,-7.3,1.305,-1.970,-0.482,3
H19,-95.6,28.0,-136.3,-13.8,0.1,6.6,2.061,-0.024,0.900,11
H20,33.9,-159.3,-269.8,11.8,-5.5,-5.1,1.048,1.410,1.516,2
H21,285.5,-368.5,-88.2,-1.0,6.0,-8.2,3.893,-2.884,1.553,17
H22,139.4,-292.4,-14.8,-0.5,13.7,-11.2,-1.866,-0.643,3.923,26
H23,133.2,-366.9,-182.0,0.1,3.3,-10.7,2.156,1.804,3.013,13

Sum of the work: 785 zJ. Energy above the relaxed shape: 829 zJ